**Proton affinities of Nc1ccc(S)o1 (calculated, gas phase, 298.15 K, from a machine-learned potential, ±0.4 kcal/mol)**

ion formed: atom | proton affinity (kcal/mol)
- [NH3+]c1ccc(S)o1: N | 200.8
- Nc1ccc([SH2+])o1: S | 191.1